Calculated positions (Å), relaxed molecules. Atoms in no particular order

14
C4H4N2O4
N 0.919 -2.017 0.013
H 0.563 0.215 -1.377
C -0.051 0.108 -0.487
H 1.598 2.355 1.086
N -0.256 -1.304 -0.228
O 0.717 0.333 1.788
C -1.356 0.732 -0.695
O 0.789 -3.062 0.613
H -3.385 1.704 -0.953
O 1.945 -1.551 -0.446
C 0.661 0.793 0.682
C -2.435 1.247 -0.824
O 1.186 1.962 0.305
H -0.898 -1.515 0.525

Bonds of each atom but hydrogen, with their lengths:
N1: N5 1.395, O8 1.212, O10 1.217
C3: H2 1.087, N5 1.450, C7 1.461, C11 1.531
N5: N1 1.395, C3 1.450, H14 1.012
O6: C11 1.199
C7: C3 1.461, C12 1.203
O8: N1 1.212
O10: N1 1.217
C11: C3 1.531, O6 1.199, O13 1.336
C12: C7 1.203, H9 1.062
O13: H4 0.967, C11 1.336

Double bonds: N1=O10, O6=C11
Triple bond: C7#C12

C3 [C@H]: H2, N5, C11 anticlockwise seen from C7

SMILES: C#C[C@H](N[N+](=O)[O-])C(=O)O

Atoms in the order of the SMILES: C12, C7, C3, N5, N1, O10, O8, C11, O6, O13

---

23
C8H9F3O3
O -1.121 2.985 0.317
H 1.172 -1.580 -1.053
C -0.687 0.769 -0.572
C -1.446 2.075 -0.737
C 0.914 -0.529 0.795
F -1.605 4.825 -0.836
H 1.898 -4.025 -1.273
H 1.572 -0.567 1.654
H 0.678 -4.608 -0.158
C 0.230 0.604 0.563
H -0.159 -2.141 -0.125
C 0.867 -1.777 -0.021
C -1.800 4.140 0.295
C 1.733 -2.890 0.536
H -2.511 1.849 -0.727
H 2.397 -4.891 0.204
O -0.892 -0.085 -1.415
C 1.684 -4.191 -0.218
F -3.119 3.956 0.409
F -1.392 4.878 1.309
O 2.418 -2.745 1.524
H -1.180 2.505 -1.702
H 0.347 1.440 1.235

Bonds of each atom but hydrogen, with their lengths:
O1: C4 1.430, C13 1.340
C3: C4 1.520, C10 1.468, O17 1.217
C4: O1 1.430, C3 1.520, H15 1.089, H22 1.089
C5: H8 1.083, C10 1.344, C12 1.492
F6: C13 1.337
C10: C3 1.468, C5 1.344, H23 1.079
C12: H2 1.094, C5 1.492, H11 1.094, C14 1.516
C13: O1 1.340, F6 1.337, F19 1.337, F20 1.319
C14: C12 1.516, C18 1.504, O21 1.211
O17: C3 1.217
C18: H7 1.089, H9 1.091, C14 1.504, H16 1.085
F19: C13 1.337
F20: C13 1.319
O21: C14 1.211

Double bonds: C3=O17, C5=C10, C14=O21

C5=C10 Z: C12 and C3 on the same side

SMILES: CC(=O)C/C=C\C(=O)COC(F)(F)F

Atoms in the order of the SMILES: C18, C14, O21, C12, C5, C10, C3, O17, C4, O1, C13, F6, F20, F19

---

24
C7H15OP
C -1.289 -1.122 1.830
O -1.504 -2.562 -0.127
H 0.473 2.025 -3.058
H 1.107 0.479 -2.476
H -3.108 -1.602 0.769
H -0.386 -1.640 2.144
C 1.919 2.412 -0.450
H 1.721 -0.729 -0.706
H 2.094 2.700 0.586
H 2.093 3.287 -1.075
P 0.170 1.884 -0.660
C 1.345 -0.583 0.307
H -1.762 0.840 0.953
C 0.298 1.201 -2.366
C -0.973 0.096 1.015
H -1.832 -0.826 2.731
H -2.392 -2.968 1.631
H 2.160 -0.148 0.888
H 1.116 -1.563 0.717
H -0.645 0.729 -2.638
C -2.164 -2.088 1.033
H 2.633 1.638 -0.732
C 0.150 0.332 0.314
H -1.224 -1.791 -0.628

Bonds of each atom but hydrogen, with their lengths:
C1: H6 1.087, C15 1.499, H16 1.093, C21 1.528
O2: C21 1.416, H24 0.961
C7: H9 1.089, H10 1.089, P11 1.839, H22 1.090
P11: C7 1.839, C14 1.842, C23 1.832
C12: H8 1.090, H18 1.091, H19 1.087, C23 1.505
C14: H3 1.090, H4 1.090, P11 1.842, H20 1.089
C15: C1 1.499, H13 1.086, C23 1.345
C21: C1 1.528, O2 1.416, H5 1.094, H17 1.088
C23: P11 1.832, C12 1.505, C15 1.345

Double bond: C15=C23

C23=C15 E: P11 and C1 on opposite sides

SMILES: C/C(=C\CCO)P(C)C

Atoms in the order of the SMILES: C12, C23, C15, C1, C21, O2, P11, C7, C14